Torsional profiles of C=C[C@@H]1C[C@@H]1S, calculated (isolated molecules, the rest relaxed at each angle, atoms numbered as in the SMILES, hydrogens last, machine-learned potential, ±0.4 kJ/mol)

C1-C2-C3-C4 angle (degrees): energy (kJ/mol)
- 0: 8
- 60: 17
- 120: 16
- 180: 5
- 240: 3
- 300: 10